**Conformers, computed (gas phase, atoms numbered as in the SMILES, hydrogens last, machine-learned potential, ±0.1 kcal/mol)**

O=C(OC[SiH3])OCCO

conformer: shape, relative energy (kcal/mol)
1: O1-C2-O3-C4 -2°; C2-O3-C4-Si5 -179°; O1-C2-O6-C7 -5°; C2-O6-C7-C8 73°; O6-C7-C8-O9 -93°; hydrogen bond O9-H···O1 1.92 Å, 0.00
2: O1-C2-O3-C4 1°; C2-O3-C4-Si5 85°; O1-C2-O6-C7 2°; C2-O6-C7-C8 177°; O6-C7-C8-O9 -63°, 0.42
3: O1-C2-O3-C4 0°; C2-O3-C4-Si5 87°; O1-C2-O6-C7 -5°; C2-O6-C7-C8 72°; O6-C7-C8-O9 -94°; hydrogen bond O9-H···O1 1.92 Å, 0.45
4: O1-C2-O3-C4 1°; C2-O3-C4-Si5 87°; O1-C2-O6-C7 -3°; C2-O6-C7-C8 -87°; O6-C7-C8-O9 -61°, 0.75
5: O1-C2-O3-C4 -1°; C2-O3-C4-Si5 179°; O1-C2-O6-C7 0°; C2-O6-C7-C8 80°; O6-C7-C8-O9 69°, 1.89

O=C(OC[SiH3])OCCl

1: O1-C2-O3-C4 -1°; C2-O3-C4-Si5 178°; O1-C2-O6-C7 -5°; C2-O6-C7-Cl8 -84°, 0.00
2: O1-C2-O3-C4 1°; C2-O3-C4-Si5 86°; O1-C2-O6-C7 -6°; C2-O6-C7-Cl8 -83°, 0.37
3: O1-C2-O3-C4 2°; C2-O3-C4-Si5 88°; O1-C2-O6-C7 4°; C2-O6-C7-Cl8 84°, 0.42
4: O1-C2-O3-C4 0°; C2-O3-C4-Si5 180°; O1-C2-O6-C7 0°; C2-O6-C7-Cl8 180°, 2.02
5: O1-C2-O3-C4 1°; C2-O3-C4-Si5 86°; O1-C2-O6-C7 0°; C2-O6-C7-Cl8 177°, 2.46

O=C(OC[SiH3])OCS

1: O1-C2-O3-C4 -1°; C2-O3-C4-Si5 -86°; O1-C2-O6-C7 3°; C2-O6-C7-S8 76°; O6-C7-S8-H16 -80°, 0.00
2: O1-C2-O3-C4 0°; C2-O3-C4-Si5 -177°; O1-C2-O6-C7 1°; C2-O6-C7-S8 -175°; O6-C7-S8-H16 -73°, 2.08
3: O1-C2-O3-C4 1°; C2-O3-C4-Si5 86°; O1-C2-O6-C7 -1°; C2-O6-C7-S8 173°; O6-C7-S8-H16 73°, 2.51
4: O1-C2-O3-C4 -177°; C2-O3-C4-Si5 83°; O1-C2-O6-C7 4°; C2-O6-C7-S8 77°; O6-C7-S8-H16 -79°, 3.26
5: O1-C2-O3-C4 179°; C2-O3-C4-Si5 -84°; O1-C2-O6-C7 2°; C2-O6-C7-S8 77°; O6-C7-S8-H16 -78°, 3.32